Bond dissociation enthalpies (computed, isolated molecules, 298.15 K, some bonds left out, machine-learned potential, ±0.5 kcal/mol)

**C=CCC(N)C(C)=O**

bond: radicals formed | bond dissociation enthalpy (kcal/mol)
C-H: [CH]=CCC(N)C(C)=O + [H] | 110.7
C-H: C=[C]CC(N)C(C)=O + [H] | 107.7
C-C: [CH]=C + [CH2]C(N)C(C)=O | 100.6
N-H: C=CCC([NH])C(C)=O + [H] | 100.5
C-H: [CH2]C(=O)C(N)CC=C + [H] | 96.3
C-H: C=C[CH]C(N)C(C)=O + [H] | 86.1
C-C: C=CCC(N)[C]=O + [CH3] | 83.5
C-N: C=CC[CH]C(C)=O + [NH2] | 78.8
C-C: C=CC[CH]N + C[C]=O | 75.8
C-H: C=CC[C](N)C(C)=O + [H] | 75.2

**N#CC1CCN(O)C1**

C-C: [C]#N + ON1C[CH]CC1 | 118.8
C-H: N#CC1[CH]CN(O)C1 + [H] | 99.3
C-H: N#CC1[CH]N(O)CC1 + [H] | 95.1
C-H: N#CC1C[CH]N(O)C1 + [H] | 94.8
C-H: N#C[C]1CCN(O)C1 + [H] | 89.9
O-H: N#CC1CCN([O])C1 + [H] | 75.6
N-O: N#CC1CC[N]C1 + [OH] | 60.5

**COc1csc(F)n1**

C-F: COc1cs[c]n1 + [F] | 123.3
C-H: COc1[c]sc(F)n1 + [H] | 119.6
C-O: C[O] + Fc1n[c]cs1 | 105.1
C-H: [CH2]Oc1csc(F)n1 + [H] | 98.3
C-O: [CH3] + [O]c1csc(F)n1 | 59.6